Calculated bond dissociation enthalpy by substituent (isolated molecules, 298.15 K, ±2 kJ/mol):

| substituent | molecule | product | bond dissociation enthalpy (kJ/mol) |
| --- | --- | --- | --- |
| nitro | O=CCC(=O)C(=O)C[N+](=O)[O-] | [CH2]C=O + O=[C]C(=O)C[N+](=O)[O-] | 312.8 |
| 4-methylphenyl | Cc1ccc(CC(=O)C(=O)CC=O)cc1 | Cc1ccc(CC(=O)[C]=O)cc1 + [CH2]C=O | 312.9 |
| methylsulfinyl | CS(=O)CC(=O)C(=O)CC=O | CS(=O)CC(=O)[C]=O + [CH2]C=O | 313.5 |
| H | CC(=O)C(=O)CC=O | CC(=O)[C]=O + [CH2]C=O | 317.2 |
| 2-hydroxyethyl | O=CCC(=O)C(=O)CCCO | [CH2]C=O + O=[C]C(=O)CCCO | 319.8 |
| 4-nitrophenyl | O=CCC(=O)C(=O)Cc1ccc([N+](=O)[O-])cc1 | [CH2]C=O + O=[C]C(=O)Cc1ccc([N+](=O)[O-])cc1 | 320.2 |
| hydroxy | O=CCC(=O)C(=O)CO | [CH2]C=O + O=[C]C(=O)CO | 320.4 |
| cyanomethyl | N#CCCC(=O)C(=O)CC=O | N#CCCC(=O)[C]=O + [CH2]C=O | 324.3 |

| substituent | molecule | product | bond dissociation enthalpy (kJ/mol) |
| --- | --- | --- | --- |
| dihydroxyboryl | COC(CB(O)O)(OC)S(C)=O | C[O] + CO[C](CB(O)O)S(C)=O | 345.2 |
| allyl | C=CCCC(OC)(OC)S(C)=O | C=CCC[C](OC)S(C)=O + C[O] | 354.8 |
| benzyl | COC(CCc1ccccc1)(OC)S(C)=O | C[O] + CO[C](CCc1ccccc1)S(C)=O | 360.4 |
| formyl | COC(CC=O)(OC)S(C)=O | C[O] + CO[C](CC=O)S(C)=O | 361.3 |
| cyclopropyl | COC(CC1CC1)(OC)S(C)=O | C[O] + CO[C](CC1CC1)S(C)=O | 361.3 |
| carboxy | COC(CC(=O)O)(OC)S(C)=O | C[O] + CO[C](CC(=O)O)S(C)=O | 362.7 |
| cyanomethyl | COC(CCC#N)(OC)S(C)=O | C[O] + CO[C](CCC#N)S(C)=O | 364.4 |
| H | COC(C)(OC)S(C)=O | C[O] + CO[C](C)S(C)=O | 365.1 |

| substituent | molecule | product | bond dissociation enthalpy (kJ/mol) |
| --- | --- | --- | --- |
| mercapto | O=C(CBr)CC(O)S | [O]C(S)CC(=O)CBr + [H] | 441.4 |
| H | O=C(CBr)CCO | [O]CCC(=O)CBr + [H] | 450.4 |
| 4-cyanophenyl | N#Cc1ccc(C(O)CC(=O)CBr)cc1 | N#Cc1ccc(C([O])CC(=O)CBr)cc1 + [H] | 453.7 |
| vinyl | C=CC(O)CC(=O)CBr | C=CC([O])CC(=O)CBr + [H] | 453.9 |
| phenoxy | O=C(CBr)CC(O)Oc1ccccc1 | [O]C(CC(=O)CBr)Oc1ccccc1 + [H] | 454.7 |
| carboxy | O=C(CBr)CC(O)C(=O)O | [O]C(CC(=O)CBr)C(=O)O + [H] | 455.6 |
| cyano | N#CC(O)CC(=O)CBr | N#CC([O])CC(=O)CBr + [H] | 459.2 |
| acetamido | CC(=O)NC(O)CC(=O)CBr | CC(=O)NC([O])CC(=O)CBr + [H] | 464.1 |